Computed positions (Å), a relaxed molecule. Atoms in the order of the SMILES, hydrogens last

CC#C/C=N/CC(F)F

{"atoms": ["C", "C", "C", "C", "N", "C", "C", "F", "F", "H", "H", "H", "H", "H", "H", "H"],
 "positions": [[-2.93, -0.612, -2.698], [-2.024, -0.263, -1.612], [-1.257, 0.004, -0.717], [-0.383, 0.394, 0.342], [0.511, -0.392, 0.798], [1.338, 0.133, 1.861], [2.778, 0.125, 1.415], [2.964, 1.049, 0.438], [3.574, 0.478, 2.458], [-3.908, -0.161, -2.542], [-2.536, -0.256, -3.648], [-3.052, -1.692, -2.76], [-0.522, 1.402, 0.741], [1.079, 1.155, 2.162], [1.261, -0.525, 2.727], [3.106, -0.84, 1.035]]}